# Heats of reaction (computed, gas phase, 298.15 K, ±2 kJ/mol)

reaction: type | reaction enthalpy (kJ/mol) | ΔG (kJ/mol)
CN(C=O)CC=O + chlorine (ClCl) ⇌ CN(C=O)C(Cl)C=O + hydrogen chloride (Cl): chlorination of a saturated carbon | -118 | -116
CN(C=O)CC=O + hydrogen peroxide (OO) ⇌ CN(CC=O)C(=O)O + water (O): oxidation of the C(=O)-H group with hydrogen peroxide | -342 | -337
COCNC(=O)CBr + ammonia (N) ⇌ COCNC(=O)CN + hydrogen bromide (Br): exchange of bromine for amino | 8 | 11
COCNC(=O)CBr + chlorine (ClCl) ⇌ COCNC(=O)C(Cl)Br + hydrogen chloride (Cl): chlorination of a saturated carbon | -100 | -96